# Tautomeric equilibria (computed, gas phase, 298.15 K, ±1.4 to 3 kJ/mol)

tautomer A	tautomer B	ΔH (A to B) (kJ/mol)	ΔG (A to B) (kJ/mol)
C#CC1=CCC(=O)O1	C#Cc1ccc(O)o1	36.9	36.4
OC1=C(c2ccccc2)CCO1	O=C1OCCC1c1ccccc1	-78.3	-77.0
C=C(O)c1nnns1	CC(=O)c1nnns1	-34.3	-37.9
C=CC(OC(C)=O)=C(O)OC	C=CC(OC(C)=O)C(=O)OC	-87.1	-88.3
C=CC(OC(=C)O)=C(O)OC	C=CC(OC(C)=O)C(=O)OC	-198.7	-201.3
C=CC(OC(=C)O)C(=O)OC	C=CC(OC(C)=O)C(=O)OC	-112.5	-117.1
COC(O)=CNCS	COC(=O)CNCS	-97.9	-98.1
CC(O)C(O)=C1CC(C)(S)Nc2[nH]c(=NO)[nH]c21	CC(=O)C(O)C1CC(C)(S)Nc2nc(NO)[nH]c21	-59.7	-57.6
CC(O)C(=O)C1CC(C)(S)Nc2[nH]c(NO)nc21	CC(=O)C(O)C1CC(C)(S)Nc2nc(NO)[nH]c21	-19.0	-18.1
C=C(O)C(O)C1CC(C)(S)Nc2[nH]c(NO)nc21	CC(=O)C(O)C1CC(C)(S)Nc2nc(NO)[nH]c21	-55.8	-57.3
CC(O)=C(O)C1CC(C)(S)Nc2nc(NO)[nH]c21	CC(=O)C(O)C1CC(C)(S)Nc2nc(NO)[nH]c21	-50.6	-53.2
CSc1cc(=O)cc[nH]1	CSc1cc(O)ccn1	-28.8	-27.3
CSC1=NC=CC(=O)C1	CSc1cc(O)ccn1	-61.0	-58.5
[O-][N+](O)=CC#CCF	O=[N+]([O-])CC#CCF	-29.1	-29.5
O=COCC=C(O)O	O=COCCC(=O)O	-74.1	-79.9
C=C(O)OC1CCCC(O)C1	CC(=O)OC1CCCC(O)C1	-117.1	-119.2
C=C(O)C=COC	COC=CC(C)=O	-50.6	-52.5
C=CC1CCC(=[N+]([O-])O)CC1	C=CC1CCC([N+](=O)[O-])CC1	-51.1	-51.0